## Vibrations (computed, isolated molecules, harmonic)

### COCCCCC(=O)N=[N+]=[N-], C6H11N3O2

Frequencies (harmonic, cm-1): 52, 70, 106, 116, 152, 153, 170, 240, 246, 294, 327, 350, 439, 509, 511, 550, 601, 703, 819, 845, 878, 937, 952, 989, 1063, 1094, 1105, 1144, 1167, 1187, 1198, 1226, 1243, 1251, 1303, 1309, 1388, 1395, 1416, 1432, 1461, 1478, 1480, 1491, 1501, 1514, 1526, 1769, 2205, 2987, 2997, 3025, 3038, 3042, 3052, 3056, 3083, 3097, 3114, 3131
Zero-point energy: 112.9 kcal/mol
Entropy at 298.15 K (vibrations below 60 cm^-1 counted as 60): 445.6 J/(mol K)
Rotational constants (GHz): 1.755, 0.850, 0.658

### COCCCCC(N)=O, C6H13NO2

Frequencies (harmonic, cm-1): 30, 37, 78, 92, 125, 192, 228, 239, 264, 317, 327, 458, 512, 556, 620, 652, 748, 825, 857, 924, 956, 1041, 1060, 1084, 1112, 1136, 1172, 1185, 1204, 1229, 1261, 1282, 1307, 1339, 1348, 1415, 1426, 1426, 1470, 1480, 1482, 1496, 1500, 1513, 1529, 1628, 1768, 2974, 2992, 3009, 3033, 3035, 3046, 3058, 3079, 3081, 3113, 3137, 3608, 3750
Zero-point energy: 121.3 kcal/mol
Entropy at 298.15 K (vibrations below 60 cm^-1 counted as 60): 436.1 J/(mol K)
Rotational constants (GHz): 5.015, 0.575, 0.558

### COCCCCCO, C6H14O2

Frequencies (harmonic, cm-1): 27, 88, 132, 160, 209, 228, 277, 284, 326, 406, 498, 549, 620, 764, 806, 814, 908, 931, 1004, 1036, 1065, 1094, 1133, 1141, 1163, 1188, 1197, 1222, 1246, 1272, 1313, 1325, 1381, 1398, 1403, 1413, 1431, 1454, 1480, 1484, 1489, 1500, 1505, 1511, 1517, 1545, 2995, 3005, 3016, 3021, 3031, 3037, 3047, 3066, 3072, 3078, 3092, 3094, 3144, 3735
Zero-point energy: 126.3 kcal/mol
Entropy at 298.15 K (vibrations below 60 cm^-1 counted as 60): 398.3 J/(mol K)
Rotational constants (GHz): 2.458, 1.603, 1.117

### COCCCCP(=O)(OC)OC, C7H17O4P

Frequencies (harmonic, cm-1): 31, 41, 76, 82, 100, 105, 108, 120, 133, 178, 203, 231, 235, 254, 275, 287, 315, 405, 408, 476, 524, 575, 708, 769, 788, 835, 849, 903, 924, 1031, 1051, 1080, 1084, 1102, 1116, 1161, 1177, 1186, 1190, 1198, 1215, 1215, 1220, 1244, 1282, 1289, 1322, 1346, 1354, 1413, 1430, 1455, 1480, 1482, 1484, 1492, 1499, 1508, 1510, 1513, 1519, 1522, 1528, 1529, 2970, 2994, 3013, 3038, 3044, 3050, 3052, 3053, 3055, 3087, 3103, 3110, 3135, 3136, 3143, 3162, 3166
Zero-point energy: 156.5 kcal/mol
Entropy at 298.15 K (vibrations below 60 cm^-1 counted as 60): 529.6 J/(mol K)
Rotational constants (GHz): 1.699, 0.405, 0.368

### COOCCCCCc1ccccc1, C12H18O2

Frequencies (harmonic, cm-1): 27, 40, 48, 70, 85, 130, 148, 190, 222, 237, 265, 301, 345, 382, 410, 437, 471, 479, 554, 588, 628, 707, 728, 750, 780, 807, 846, 860, 864, 904, 932, 962, 988, 991, 1005, 1019, 1050, 1064, 1073, 1081, 1106, 1121, 1130, 1172, 1182, 1188, 1200, 1202, 1230, 1236, 1288, 1300, 1322, 1331, 1348, 1356, 1388, 1392, 1403, 1416, 1455, 1471, 1478, 1483, 1486, 1495, 1499, 1504, 1518, 1534, 1631, 1653, 3022, 3024, 3028, 3030, 3037, 3038, 3063, 3076, 3084, 3089, 3100, 3108, 3138, 3168, 3174, 3185, 3194, 3205
Zero-point energy: 175.5 kcal/mol
Entropy at 298.15 K (vibrations below 60 cm^-1 counted as 60): 502.0 J/(mol K)
Rotational constants (GHz): 0.873, 0.534, 0.394